## Conformers (computed, isolated molecules, atoms numbered as in the SMILES, hydrogens last, machine-learned potential, ±0.4 kJ/mol)

### COC(=O)[C@H](Cc1ccc(C(F)(F)F)cc1)N=O

{"conformer": "1", "shape": "C1-O2-C3-O4 2°; O2-C3-C5-C6 -147°; C3-C5-C6-C7 67°; C5-C6-C7-C8 -97°; C9-C10-C11-F12 -32°", "delta_e_kj_per_mol": 0.00}
{"conformer": "2", "shape": "C1-O2-C3-O4 2°; O2-C3-C5-C6 -147°; C3-C5-C6-C7 69°; C5-C6-C7-C8 -95°; C9-C10-C11-F12 8°", "delta_e_kj_per_mol": 0.06}
{"conformer": "3", "shape": "C1-O2-C3-O4 0°; O2-C3-C5-C6 -145°; C3-C5-C6-C7 66°; C5-C6-C7-C8 -98°; C9-C10-C11-F12 -50°", "delta_e_kj_per_mol": 1.72}
{"conformer": "4", "shape": "C1-O2-C3-O4 -1°; O2-C3-C5-C6 -138°; C3-C5-C6-C7 65°; C5-C6-C7-C8 84°; C9-C10-C11-F12 -33°", "delta_e_kj_per_mol": 1.75}
{"conformer": "5", "shape": "C1-O2-C3-O4 0°; O2-C3-C5-C6 54°; C3-C5-C6-C7 57°; C5-C6-C7-C8 -98°; C9-C10-C11-F12 151°", "delta_e_kj_per_mol": 4.63}

### COC(=O)[C@H](Cc1cccs1)N=O

{"conformer": "1", "shape": "C1-O2-C3-O4 0°; O2-C3-C5-C6 -135°; C3-C5-C6-C7 64°; C5-C6-C7-C8 -95°; C3-C5-N12-O13 122°", "delta_e_kj_per_mol": 0.00}
{"conformer": "2", "shape": "C1-O2-C3-O4 0°; O2-C3-C5-C6 -142°; C3-C5-C6-C7 71°; C5-C6-C7-C8 99°; C3-C5-N12-O13 121°", "delta_e_kj_per_mol": 1.52}
{"conformer": "3", "shape": "C1-O2-C3-O4 -1°; O2-C3-C5-C6 -141°; C3-C5-C6-C7 70°; C5-C6-C7-C8 99°; C3-C5-N12-O13 -138°", "delta_e_kj_per_mol": 3.34}
{"conformer": "4", "shape": "C1-O2-C3-O4 1°; O2-C3-C5-C6 51°; C3-C5-C6-C7 59°; C5-C6-C7-C8 88°; C3-C5-N12-O13 -138°", "delta_e_kj_per_mol": 4.12}
{"conformer": "5", "shape": "C1-O2-C3-O4 -2°; O2-C3-C5-C6 53°; C3-C5-C6-C7 172°; C5-C6-C7-C8 92°; C3-C5-N12-O13 -130°", "delta_e_kj_per_mol": 7.10}

### COC(=O)C[C@H](Br)N=O

{"conformer": "1", "shape": "C1-O2-C3-O4 -1°; O2-C3-C5-C6 -159°; C3-C5-C6-Br7 -175°; C5-C6-N8-O9 1°", "delta_e_kj_per_mol": 0.00}
{"conformer": "2", "shape": "C1-O2-C3-O4 0°; O2-C3-C5-C6 -174°; C3-C5-C6-Br7 -177°; C5-C6-N8-O9 -142°", "delta_e_kj_per_mol": 2.38}
{"conformer": "3", "shape": "C1-O2-C3-O4 -1°; O2-C3-C5-C6 149°; C3-C5-C6-Br7 -73°; C5-C6-N8-O9 4°", "delta_e_kj_per_mol": 3.59}
{"conformer": "4", "shape": "C1-O2-C3-O4 -1°; O2-C3-C5-C6 154°; C3-C5-C6-Br7 -72°; C5-C6-N8-O9 -128°", "delta_e_kj_per_mol": 4.63}
{"conformer": "5", "shape": "C1-O2-C3-O4 -1°; O2-C3-C5-C6 -48°; C3-C5-C6-Br7 -64°; C5-C6-N8-O9 3°", "delta_e_kj_per_mol": 6.41}

15
COC(=O)C[C@H](Br)N=O conformer 1, 0.00 kJ/mol
C 2.074 1.193 -1.265
O 0.690 0.828 -1.169
C 0.428 -0.105 -0.252
O 1.262 -0.625 0.446
C -1.040 -0.452 -0.226
C -1.406 -1.093 1.087
Br -3.242 -1.697 1.095
N -1.327 -0.180 2.284
O -0.990 0.938 1.997
H 2.114 1.975 -2.014
H 2.431 1.556 -0.306
H 2.668 0.335 -1.569
H -1.636 0.439 -0.410
H -1.236 -1.158 -1.033
H -0.790 -1.953 1.335

15
COC(=O)C[C@H](Br)N=O conformer 2, 2.38 kJ/mol
C -0.053 -1.722 2.204
O -0.615 -1.286 0.957
C -0.062 -0.178 0.458
O 0.834 0.431 0.985
C -0.712 0.215 -0.844
C 0.015 1.377 -1.471
Br -0.883 1.927 -3.093
N 1.367 0.918 -1.939
O 2.222 1.742 -1.761
H -0.182 -0.955 2.962
H -0.597 -2.620 2.467
H 1.006 -1.932 2.083
H -0.709 -0.638 -1.522
H -1.753 0.473 -0.654
H 0.123 2.248 -0.831

15
COC(=O)C[C@H](Br)N=O conformer 3, 3.59 kJ/mol
C -0.488 2.645 0.831
O -0.077 1.283 1.015
C 0.036 0.585 -0.118
O -0.192 1.031 -1.213
C 0.523 -0.817 0.146
C -0.029 -1.768 -0.881
Br -1.916 -2.109 -0.608
N 0.577 -3.141 -0.883
O 1.380 -3.307 -0.003
H -0.520 3.073 1.825
H -1.468 2.679 0.363
H 0.226 3.171 0.204
H 1.613 -0.807 0.062
H 0.278 -1.129 1.157
H 0.056 -1.388 -1.896

15
COC(=O)C[C@H](Br)N=O conformer 4, 4.63 kJ/mol
C -2.026 0.592 1.945
O -1.508 -0.128 0.817
C -0.224 0.123 0.546
O 0.464 0.889 1.168
C 0.256 -0.712 -0.615
C 1.409 -0.053 -1.331
Br 0.822 1.490 -2.336
N 1.924 -1.000 -2.369
O 3.114 -1.161 -2.289
H -1.957 1.662 1.768
H -1.466 0.339 2.840
H -3.060 0.281 2.035
H 0.602 -1.666 -0.205
H -0.561 -0.923 -1.301
H 2.210 0.267 -0.672

### COC(=O)C[C@H](N=O)C(C)=O

{"conformer": "1", "shape": "C1-O2-C3-O4 0°; O2-C3-C5-C6 -174°; C3-C5-C6-N7 66°; C5-C6-N7-O8 8°; C5-C6-C9-C10 140°", "delta_e_kj_per_mol": 0.00}
{"conformer": "2", "shape": "C1-O2-C3-O4 -1°; O2-C3-C5-C6 -168°; C3-C5-C6-N7 -173°; C5-C6-N7-O8 -2°; C5-C6-C9-C10 -163°", "delta_e_kj_per_mol": 1.48}
{"conformer": "3", "shape": "C1-O2-C3-O4 0°; O2-C3-C5-C6 157°; C3-C5-C6-N7 -70°; C5-C6-N7-O8 6°; C5-C6-C9-C10 171°", "delta_e_kj_per_mol": 1.64}
{"conformer": "4", "shape": "C1-O2-C3-O4 -1°; O2-C3-C5-C6 -177°; C3-C5-C6-N7 -178°; C5-C6-N7-O8 150°; C5-C6-C9-C10 -153°", "delta_e_kj_per_mol": 4.16}
{"conformer": "5", "shape": "C1-O2-C3-O4 1°; O2-C3-C5-C6 -165°; C3-C5-C6-N7 64°; C5-C6-N7-O8 152°; C5-C6-C9-C10 135°", "delta_e_kj_per_mol": 7.31}

### COC(=O)C[C@H](N=O)C(F)F

{"conformer": "1", "shape": "C1-O2-C3-O4 1°; O2-C3-C5-C6 159°; C3-C5-C6-N7 -72°; C5-C6-N7-O8 9°; C5-C6-C9-F10 54°", "delta_e_kj_per_mol": 0.00}
{"conformer": "2", "shape": "C1-O2-C3-O4 -2°; O2-C3-C5-C6 -29°; C3-C5-C6-N7 -65°; C5-C6-N7-O8 10°; C5-C6-C9-F10 54°", "delta_e_kj_per_mol": 6.10}
{"conformer": "3", "shape": "C1-O2-C3-O4 0°; O2-C3-C5-C6 167°; C3-C5-C6-N7 -68°; C5-C6-N7-O8 171°; C5-C6-C9-F10 -65°", "delta_e_kj_per_mol": 7.36}
{"conformer": "4", "shape": "C1-O2-C3-O4 0°; O2-C3-C5-C6 -178°; C3-C5-C6-N7 -168°; C5-C6-N7-O8 7°; C5-C6-C9-F10 65°", "delta_e_kj_per_mol": 9.26}
{"conformer": "5", "shape": "C1-O2-C3-O4 0°; O2-C3-C5-C6 180°; C3-C5-C6-N7 -176°; C5-C6-N7-O8 104°; C5-C6-C9-F10 169°", "delta_e_kj_per_mol": 10.25}

18
COC(=O)C[C@H](N=O)C(F)F conformer 1, 0.00 kJ/mol
C -1.619 2.464 -1.504
O -0.476 1.874 -0.871
C -0.576 0.558 -0.665
O -1.531 -0.105 -0.982
C 0.672 0.008 -0.026
C 0.390 -1.301 0.670
N -0.417 -1.174 1.931
O -0.866 -0.073 2.107
C 1.634 -2.067 1.056
F 2.457 -1.272 1.788
F 2.312 -2.430 -0.060
H -1.395 3.521 -1.576
H -2.507 2.297 -0.901
H -1.768 2.032 -2.490
H 1.089 0.742 0.659
H 1.404 -0.160 -0.817
H -0.220 -1.956 0.042
H 1.416 -2.959 1.640

18
COC(=O)C[C@H](N=O)C(F)F conformer 2, 6.10 kJ/mol
C -2.378 -1.349 1.224
O -1.350 -0.489 0.715
C -0.100 -0.908 0.978
O 0.153 -1.893 1.615
C 0.937 0.037 0.424
C 0.502 0.798 -0.808
N 0.245 -0.054 -2.016
O 0.248 -1.234 -1.783
C 1.505 1.840 -1.254
F 2.725 1.269 -1.414
F 1.627 2.793 -0.299
H -3.314 -0.884 0.938
H -2.300 -1.430 2.304
H -2.287 -2.338 0.783
H 1.834 -0.545 0.229
H 1.173 0.757 1.209
H -0.448 1.315 -0.652
H 1.227 2.316 -2.192

18
COC(=O)C[C@H](N=O)C(F)F conformer 3, 7.36 kJ/mol
C -0.469 3.138 1.214
O 0.359 2.021 0.861
C -0.281 1.038 0.222
O -1.455 1.060 -0.048
C 0.658 -0.086 -0.132
C -0.121 -1.305 -0.566
N -0.865 -1.850 0.632
O -1.646 -2.713 0.326
C 0.760 -2.409 -1.108
F 1.361 -1.990 -2.249
F 1.745 -2.704 -0.221
H 0.180 3.823 1.746
H -1.288 2.811 1.848
H -0.872 3.604 0.319
H 1.289 -0.313 0.725
H 1.312 0.257 -0.934
H -0.870 -1.065 -1.319
H 0.203 -3.319 -1.318

18
COC(=O)C[C@H](N=O)C(F)F conformer 4, 9.26 kJ/mol
C 2.450 0.874 -1.911
O 1.687 1.046 -0.708
C 0.545 0.355 -0.670
O 0.163 -0.362 -1.563
C -0.190 0.598 0.621
C -1.460 -0.218 0.713
N -2.368 0.187 1.842
O -2.013 1.181 2.419
C -1.200 -1.704 0.869
F -0.578 -1.930 2.059
F -2.366 -2.386 0.883
H 3.327 1.497 -1.788
H 1.868 1.189 -2.773
H 2.730 -0.169 -2.030
H -0.422 1.660 0.688
H 0.476 0.385 1.457
H -2.074 -0.105 -0.183
H -0.574 -2.097 0.072

### COC(=O)C[C@H](N=O)Oc1ccccc1

{"conformer": "1", "shape": "C1-O2-C3-O4 1°; O2-C3-C5-C6 -157°; C3-C5-C6-N7 -162°; C5-C6-N7-O8 -125°; C5-C6-O9-C10 -151°", "delta_e_kj_per_mol": 0.00}
{"conformer": "2", "shape": "C1-O2-C3-O4 0°; O2-C3-C5-C6 -151°; C3-C5-C6-N7 -163°; C5-C6-N7-O8 -119°; C5-C6-O9-C10 -162°", "delta_e_kj_per_mol": 0.31}
{"conformer": "3", "shape": "C1-O2-C3-O4 1°; O2-C3-C5-C6 -148°; C3-C5-C6-N7 -164°; C5-C6-N7-O8 -119°; C5-C6-O9-C10 -162°", "delta_e_kj_per_mol": 0.36}
{"conformer": "4", "shape": "C1-O2-C3-O4 1°; O2-C3-C5-C6 47°; C3-C5-C6-N7 -175°; C5-C6-N7-O8 -118°; C5-C6-O9-C10 -162°", "delta_e_kj_per_mol": 2.97}
{"conformer": "5", "shape": "C1-O2-C3-O4 0°; O2-C3-C5-C6 151°; C3-C5-C6-N7 -70°; C5-C6-N7-O8 -122°; C5-C6-O9-C10 -163°", "delta_e_kj_per_mol": 4.59}